# Computed electron affinities of radicals (gas phase, 298.15 K, from a machine-learned potential, ±0.5 kcal/mol)

radical	anion	electron affinity (kcal/mol)
C1CC2CCNCC2[N]1	C1CC2CCNCC2[N-]1	20.5
C1CC2CCNC2C[N]1	C1CC2CCNC2C[N-]1	24.5
C=CC(CC)OC(=O)[CH]CC	C=CC(CC)OC(=O)[CH-]CC	39.7
[CH2]C(=O)OCCC1CC1	[CH2-]C(=O)OCCC1CC1	40.6
COC(=O)[CH]OC(=O)c1cccc(O)c1	COC(=O)[CH-]OC(=O)c1cccc(O)c1	45.5
COC(=O)COC(=O)c1cccc([O])c1	COC(=O)COC(=O)c1cccc([O-])c1	61.3
[O][SiH2]OCc1ccc(C(F)(F)F)cc1	[O-][SiH2]OCc1ccc(C(F)(F)F)cc1	88.3